**Calculated conformers (isolated molecules, atoms numbered as in the SMILES, hydrogens last, ±0.4 kJ/mol)**

c1ncc2c(OC3CCCCCC3)ncnc2n1

| conformer | shape | energy above the lowest (kJ/mol) |
| --- | --- | --- |
| 1 | C4-C5-O6-C7 180°; C5-O6-C7-C8 -152° | 0.00 |
| 2 | C4-C5-O6-C7 180°; C5-O6-C7-C8 83° | 0.75 |
| 3 | C4-C5-O6-C7 179°; C5-O6-C7-C8 160° | 1.17 |
| 4 | C4-C5-O6-C7 177°; C5-O6-C7-C8 -74° | 1.99 |
| 5 | C4-C5-O6-C7 -180°; C5-O6-C7-C8 -81° | 2.14 |

C[S@](=O)CN=C=S

| conformer | shape | energy above the lowest (kJ/mol) |
| --- | --- | --- |
| 1 | C1-S2-C4-N5 61°; S2-C4-N5-C6 49° | 0.00 |
| 2 | C1-S2-C4-N5 -65°; S2-C4-N5-C6 -11° | 1.65 |
| 3 | C1-S2-C4-N5 -66°; S2-C4-N5-C6 -29° | 1.77 |
| 4 | C1-S2-C4-N5 176°; S2-C4-N5-C6 -60° | 6.52 |

Nc1ccc(-c2cccc(CCl)c2)cc1

| conformer | shape | energy above the lowest (kJ/mol) |
| --- | --- | --- |
| 1 | H16-N1-C2-C3 156°; C4-C5-C6-C7 -143°; C9-C10-C11-Cl12 95° | 0.00 |
| 2 | H16-N1-C2-C3 -28°; C4-C5-C6-C7 -143°; C9-C10-C11-Cl12 -80° | 0.58 |

O=C(O)SCc1c(/C=N/[C@H]2CCOC2)nnc(C(=O)O)c1F

| conformer | shape | energy above the lowest (kJ/mol) |
| --- | --- | --- |
| 1 | O1-C2-O3-H23 26°; O1-C2-S4-C5 -157°; C2-S4-C5-C6 127°; S4-C5-C6-C7 -82°; C6-C7-C8-N9 -8°; hydrogen bond O3-H···O13 1.77 Å; hydrogen bond O20-H···N16 1.96 Å | 0.00 |
| 2 | O1-C2-O3-H23 -21°; O1-C2-S4-C5 16°; C2-S4-C5-C6 135°; S4-C5-C6-C7 -76°; C6-C7-C8-N9 -2°; hydrogen bond O3-H···O13 2.01 Å | 10.04 |
| 3 | O1-C2-O3-H23 3°; O1-C2-S4-C5 5°; C2-S4-C5-C6 142°; S4-C5-C6-C7 -81°; C6-C7-C8-N9 1°; hydrogen bond O20-H···N16 1.96 Å | 13.77 |